## Calculated conformers of O=C(C[C@@H]1CCCSCC1)c1ccc2cnccc2n1 (isolated molecules, atoms numbered as in the SMILES, hydrogens last, ±0.1 kcal/mol)

conformer: shape, energy above the lowest (kcal/mol)
1: O1-C2-C3-C4 -109°; C2-C3-C4-C5 179°; O1-C2-C11-C12 11°, 0.00
2: O1-C2-C3-C4 -99°; C2-C3-C4-C5 -172°; O1-C2-C11-C12 3°, 1.17
3: O1-C2-C3-C4 6°; C2-C3-C4-C5 -164°; O1-C2-C11-C12 1°, 1.42
4: O1-C2-C3-C4 100°; C2-C3-C4-C5 -58°; O1-C2-C11-C12 -3°, 2.05
5: O1-C2-C3-C4 6°; C2-C3-C4-C5 64°; O1-C2-C11-C12 -1°, 2.24